Conformers of O=C(O)[C@@H]1CCC[C@H](S)[C@@H]1S(=O)(=O)c1cnn[nH]1 (computed, gas phase, atoms numbered as in the SMILES, hydrogens last, ±0.4 kJ/mol)

conformer	shape	relative energy (kJ/mol)
1	O1-C2-O3-H19 -2°; O1-C2-C4-C5 160°; C7-C8-S9-H28 -57°; C8-C10-S11-O12 -2°; C10-S11-C14-C15 -115°; C2 on C4 equatorial; S9 on C8 equatorial; S11 on C10 axial; hydrogen bond N18-H···O1 2.01 Å	0.00
2	O1-C2-O3-H19 -3°; O1-C2-C4-C5 160°; C7-C8-S9-H28 119°; C8-C10-S11-O12 -2°; C10-S11-C14-C15 -116°; C2 on C4 equatorial; S9 on C8 equatorial; S11 on C10 axial; hydrogen bond N18-H···O1 2.02 Å	7.13
3	O1-C2-O3-H19 -3°; O1-C2-C4-C5 165°; C7-C8-S9-H28 153°; C8-C10-S11-O12 -143°; C10-S11-C14-C15 86°; C2 on C4 equatorial; S9 on C8 equatorial; S11 on C10 axial	13.32
4	O1-C2-O3-H19 6°; O1-C2-C4-C5 22°; C7-C8-S9-H28 -72°; C8-C10-S11-O12 167°; C10-S11-C14-C15 102°; C2 on C4 equatorial; S9 on C8 equatorial; S11 on C10 axial; hydrogen bond N18-H···O1 1.98 Å	18.07
5	O1-C2-O3-H19 -1°; O1-C2-C4-C5 167°; C7-C8-S9-H28 54°; C8-C10-S11-O12 -160°; C10-S11-C14-C15 105°; C2 on C4 axial; S9 on C8 axial; S11 on C10 equatorial; hydrogen bond N18-H···O1 1.96 Å	19.38